Bond dissociation enthalpy by substituent, computed (gas phase, 298.15 K, ±0.4 kcal/mol)

substituent    molecule            product                      bond dissociation enthalpy (kcal/mol)
hydroxymethyl  C#CCC(N)CCO         C#C[CH]C(N)CCO + [H]         89.5
mercapto       C#CCC(N)CS          C#C[CH]C(N)CS + [H]          89.6
hydroxy        C#CCC(N)CO          C#C[CH]C(N)CO + [H]          89.6
fluoro         C#CCC(N)CF          C#C[CH]C(N)CF + [H]          89.7
benzyl         C#CCC(N)CCc1ccccc1  C#C[CH]C(N)CCc1ccccc1 + [H]  89.7
methoxy        C#CCC(N)COC         C#C[CH]C(N)COC + [H]         89.8
amino          C#CCC(N)CN          C#C[CH]C(N)CN + [H]          89.9
isopropyl      C#CCC(N)CC(C)C      C#C[CH]C(N)CC(C)C + [H]      90.0
phenyl         C#CCC(N)Cc1ccccc1   C#C[CH]C(N)Cc1ccccc1 + [H]   90.1
bromo          C#CCC(N)CBr         C#C[CH]C(N)CBr + [H]         90.3
cyano          C#CCC(N)CC#N        C#C[CH]C(N)CC#N + [H]        90.3
H              C#CCC(C)N           C#C[CH]C(C)N + [H]           90.3

substituent      molecule          product                   bond dissociation enthalpy (kcal/mol)
vinyl            C=CCC(C)Cl        [CH2]C=C + C[CH]Cl        73.4
cyano            CC(Cl)CC#N        C[CH]Cl + [CH2]C#N        80.5
formyl           CC(Cl)CC=O        C[CH]Cl + [CH2]C=O        80.6
mercapto         CC(Cl)CS          C[CH]Cl + [CH2]S          82.0
methoxycarbonyl  COC(=O)CC(C)Cl    [CH2]C(=O)OC + C[CH]Cl    84.1
carbamoyl        CC(Cl)CC(N)=O     C[CH]Cl + [CH2]C(N)=O     84.7
cyclopropyl      CC(Cl)CC1CC1      C[CH]Cl + [CH2]C1CC1      85.6
hydroxy          CC(Cl)CO          C[CH]Cl + [CH2]O          86.4
H                CC(C)Cl           [CH3] + C[CH]Cl           88.6
trifluoromethyl  CC(Cl)CC(F)(F)F   C[CH]Cl + [CH2]C(F)(F)F   88.9
fluoro           CC(Cl)CF          C[CH]Cl + [CH2]F          89.6
benzyl           CC(Cl)CCc1ccccc1  C[CH]Cl + [CH2]Cc1ccccc1  89.6

substituent      molecule        product                  bond dissociation enthalpy (kcal/mol)
vinyl            C=CCSCN         C=C[CH]SCN + [H]         82.1
cyano            N#CCSCN         N#C[CH]SCN + [H]         83.5
carboxy          NCSCC(=O)O      NCS[CH]C(=O)O + [H]      86.6
dimethylamino    CN(C)CSCN       CN(C)[CH]SCN + [H]       89.2
amino            NCSCN           N[CH]SCN + [H]           90.2
methyl           CCSCN           C[CH]SCN + [H]           92.2
tert-butyl       CC(C)(C)CSCN    CC(C)(C)[CH]SCN + [H]    92.7
methylsulfonyl   CS(=O)(=O)CSCN  CS(=O)(=O)[CH]SCN + [H]  93.3
trifluoromethyl  NCSCC(F)(F)F    NCS[CH]C(F)(F)F + [H]    93.6
acetoxy          CC(=O)OCSCN     CC(=O)O[CH]SCN + [H]     95.2
hydroxymethyl    NCSCCO          NCS[CH]CO + [H]          95.3
fluoro           NCSCF           NCS[CH]F + [H]           95.9